Computed proton affinities of CSC(N)(C#N)Cc1ccc(C#N)cc1 (gas phase, 298.15 K, ±0.6 kcal/mol)

| ion formed | atom | proton affinity (kcal/mol) |
| --- | --- | --- |
| CSC([NH3+])(C#N)Cc1ccc(C#N)cc1 | N | 204.7 |
| CSC(N)(C#N)Cc1ccc(C#[NH+])cc1 | N | 197.1 |
| C[SH+]C(N)(C#N)Cc1ccc(C#N)cc1 | S | 195.6 |
| CSC(N)(C#[NH+])Cc1ccc(C#N)cc1 | N | 189.6 |